Distorted molecules: calculated positions (Å), relaxed positions (Å), forces (eV/Å, ±0.009) and work on the way back, half of force times distance (eV); atoms in the order of the SMILES, hydrogens last

**COC(CC(=O)O)(C[S@](C)=O)OC**

atom x y z x0 y0 z0 Fx Fy Fz work
C1 0.315 -2.609 -0.610 0.391 -2.547 -0.606 -2.526 4.532 -2.569 0.039
O2 0.625 -1.642 0.442 0.698 -1.582 0.387 -1.718 1.373 -2.624 0.051
C3 0.361 -0.233 -0.141 0.588 -0.234 -0.014 5.513 -1.744 8.949 1.195
C4 0.837 0.596 1.074 1.044 0.540 1.225 3.842 -2.622 6.767 0.982
C5 1.077 2.052 1.126 0.995 2.044 1.038 0.924 -0.342 -4.736 0.172
O6 1.997 2.698 0.568 1.938 2.679 0.646 -1.412 -1.554 1.994 0.134
O7 0.006 2.579 1.493 -0.170 2.636 1.320 -6.099 3.422 2.720 0.399
C8 -0.904 0.102 -0.581 -0.830 0.112 -0.479 -2.812 3.252 2.246 0.027
S9 -2.174 -0.305 0.672 -2.096 -0.302 0.734 3.784 1.420 3.550 0.260
C10 -3.358 0.407 -0.183 -3.476 0.300 -0.236 -4.992 -10.633 -0.062 0.865
O11 -1.956 0.700 1.861 -1.946 0.668 1.866 -0.273 -1.422 -1.487 0.018
O12 1.214 -0.001 -1.024 1.346 0.041 -1.158 4.766 1.427 -8.824 0.936
C13 2.655 0.012 -1.083 2.760 -0.068 -1.008 -1.488 -1.966 12.096 0.454
H14 0.823 -2.434 -1.688 0.889 -2.319 -1.548 -0.984 0.190 2.418 0.148
H15 0.815 -3.374 -0.200 0.750 -3.498 -0.224 0.477 -3.863 1.026 0.212
H16 -0.908 -2.510 -0.801 -0.686 -2.623 -0.772 3.106 -1.381 0.562 0.431
H17 2.092 0.427 1.464 2.072 0.258 1.435 -3.391 -1.120 -1.557 0.151
H18 0.248 0.295 2.147 0.423 0.234 2.063 1.567 0.702 -3.215 0.251
H19 -0.916 2.018 1.762 -0.834 1.976 1.621 3.331 0.517 -0.975 0.194
H20 -1.102 -0.421 -1.405 -1.053 -0.448 -1.386 -1.243 -1.760 -3.591 -0.041
H21 -0.847 1.226 -0.738 -0.904 1.179 -0.696 -0.670 -1.300 -0.031 0.049
H22 -3.541 -0.310 -1.026 -3.582 -0.308 -1.134 0.339 0.838 0.014 -0.007
H23 -4.283 0.210 0.338 -4.360 0.200 0.389 -0.350 0.223 0.636 0.029
H24 -3.357 1.272 -0.434 -3.304 1.346 -0.482 0.908 10.527 -3.014 0.486
H25 3.179 0.872 -0.425 3.159 0.799 -0.484 -1.703 -1.902 -1.499 0.131
H26 3.037 -1.225 -0.461 3.026 -0.986 -0.482 -0.960 3.693 -1.547 0.463
H27 3.115 -0.100 -1.897 3.161 -0.101 -2.016 2.062 -0.506 -7.251 0.479

Sum of the work: 8.506 eV. Energy above the relaxed shape: 8.887 eV

**COc1ccc(CC(=N)OC[N+](=O)[O-])cc1**

atom x y z x0 y0 z0 Fx Fy Fz work
C1 2.336 2.740 -3.595 2.336 2.740 -3.595 -0.028 0.002 -0.026 0.000
O2 2.685 2.278 -2.305 2.685 2.278 -2.305 -0.023 -0.011 -0.031 0.000
C3 1.890 1.326 -1.754 1.890 1.326 -1.754 -0.199 -0.217 0.099 0.000
C4 2.265 0.882 -0.484 2.265 0.882 -0.484 0.050 0.044 0.000 0.000
C5 1.520 -0.089 0.159 1.520 -0.089 0.159 -0.188 0.020 -0.279 0.000
C6 0.385 -0.644 -0.443 0.385 -0.644 -0.443 -1.038 -0.032 -1.373 0.000
C7 -0.438 -1.666 0.282 -0.438 -1.666 0.282 0.048 -0.046 0.174 0.000
C8 -1.402 -1.059 1.265 -1.402 -1.059 1.265 0.011 -0.035 -0.011 0.000
N9 -1.616 0.148 1.554 -1.616 0.148 1.554 -0.009 0.006 0.019 0.000
O10 -2.100 -2.056 1.896 -2.100 -2.056 1.896 -0.003 0.006 0.009 0.000
C11 -2.923 -1.640 2.923 -2.923 -1.640 2.923 -0.019 0.016 -0.018 0.000
N12 -2.126 -1.327 4.173 -2.126 -1.327 4.173 -0.005 -0.001 -0.036 0.000
O13 -2.792 -0.908 5.103 -2.792 -0.908 5.103 -0.030 0.015 0.039 0.000
O14 -0.929 -1.524 4.172 -0.929 -1.524 4.172 0.039 -0.012 0.001 0.000
C15 -0.047 -0.223 -1.743 0.023 -0.190 -1.704 5.633 2.650 3.147 0.302
C16 0.763 0.788 -2.369 0.763 0.788 -2.369 -1.292 -1.040 0.014 0.000
H17 1.350 3.209 -3.592 1.350 3.209 -3.592 0.019 -0.013 -0.001 0.000
H18 3.086 3.476 -3.862 3.086 3.476 -3.862 0.008 0.007 0.006 0.000
H19 2.349 1.927 -4.323 2.349 1.927 -4.323 0.000 0.012 0.018 0.000
H20 3.143 1.312 -0.023 3.143 1.312 -0.023 -0.015 -0.009 -0.011 0.000
H21 1.818 -0.424 1.144 1.818 -0.424 1.144 -0.039 -0.020 -0.024 0.000
H22 0.193 -2.356 0.844 0.193 -2.356 0.844 -0.017 -0.016 0.013 0.000
H23 -1.015 -2.274 -0.417 -1.015 -2.274 -0.417 0.004 -0.006 0.006 0.000
H24 -1.021 0.752 0.995 -1.021 0.752 0.995 0.003 0.008 -0.007 0.000
H25 -3.468 -0.728 2.702 -3.468 -0.728 2.702 0.010 -0.014 0.007 0.000
H26 -3.574 -2.463 3.194 -3.574 -2.463 3.194 -0.003 -0.008 0.005 0.000
H27 -0.852 -0.604 -2.189 -0.852 -0.604 -2.189 -3.025 -1.429 -1.684 0.000
H28 0.453 1.113 -3.350 0.453 1.113 -3.350 0.106 0.118 -0.058 0.000

Sum of the work: 0.302 eV. Energy above the relaxed shape: 0.290 eV

**COCCC#C[N+](=O)[O-]**

atom x y z x0 y0 z0 Fx Fy Fz work
C1 -1.792 -1.693 -1.778 -1.850 -1.769 -1.825 -4.649 1.469 -1.047 0.104
O2 -0.509 -1.503 -1.471 -0.520 -1.531 -1.419 0.886 -3.132 -0.570 0.024
C3 -0.446 -0.669 -0.494 -0.444 -0.487 -0.484 -0.368 8.535 0.668 0.780
C4 0.915 -0.312 -0.166 1.026 -0.306 -0.140 2.056 -3.505 4.304 0.160
C5 1.160 0.657 0.865 1.222 0.760 0.834 0.125 7.167 4.139 0.309
C6 1.274 1.706 1.623 1.347 1.643 1.640 -0.476 -5.263 -5.260 0.104
N7 1.530 2.807 2.484 1.512 2.666 2.577 -8.838 -4.312 -1.487 0.314
O8 0.558 3.209 3.054 0.498 3.241 2.954 -5.199 1.961 -0.436 0.209
O9 2.498 2.945 2.980 2.654 2.905 2.944 13.852 1.664 3.106 0.991
H10 -1.794 -2.392 -2.476 -1.830 -2.587 -2.537 -0.069 -3.630 -3.086 0.449
H11 -2.635 -2.005 -1.102 -2.477 -2.047 -0.973 1.602 0.291 0.773 0.170
H12 -2.297 -0.882 -2.364 -2.279 -0.884 -2.303 0.843 0.423 0.749 0.030
H13 -0.741 0.430 -0.967 -0.852 0.440 -0.902 -0.448 -1.891 1.097 0.051
H14 -1.019 -0.710 0.393 -1.017 -0.730 0.417 -1.152 -1.154 0.787 0.020
H15 1.359 -1.245 0.370 1.423 -1.239 0.260 -0.005 0.939 -1.473 0.084
H16 1.411 -0.055 -1.015 1.585 -0.076 -1.047 1.840 0.438 -2.267 0.192

Sum of the work: 3.990 eV. Energy above the relaxed shape: 3.917 eV

**C[S@](=O)C(=O)C(=O)c1cccs1**

atom x y z x0 y0 z0 Fx Fy Fz work
C1 -2.788 0.596 -1.539 -2.779 0.558 -1.645 -5.476 -20.079 -17.511 1.285
S2 -1.383 0.392 -2.775 -1.365 0.316 -2.746 0.992 -0.504 1.323 0.047
O3 -1.533 -0.837 -3.582 -1.664 -0.860 -3.580 -0.578 0.171 0.020 0.036
C4 -0.161 -0.407 -1.279 -0.265 -0.341 -1.388 -3.214 -0.514 -4.847 0.414
O5 0.066 -1.569 -1.554 0.075 -1.486 -1.423 0.349 2.607 2.031 0.243
C6 0.055 0.742 -0.353 0.198 0.710 -0.372 6.137 -4.496 4.824 0.465
O7 -0.117 1.895 -0.383 -0.143 1.861 -0.584 -2.709 3.286 -2.252 0.206
C8 1.064 0.314 0.741 0.997 0.306 0.770 -2.373 -0.812 -0.644 0.073
C9 1.404 -0.971 1.145 1.430 -0.946 1.158 0.721 -0.957 -0.924 -0.009
C10 2.267 -0.889 2.264 2.185 -0.904 2.348 0.264 -1.310 1.675 0.069
C11 2.392 0.360 2.780 2.313 0.372 2.836 0.152 2.472 2.095 0.067
S12 1.495 1.504 1.881 1.521 1.527 1.867 0.545 0.189 -0.209 0.011
H13 -3.623 0.934 -2.346 -3.599 0.851 -2.295 1.498 -1.063 1.926 0.111
H14 -2.672 1.249 -1.099 -2.557 1.347 -0.931 3.928 19.598 14.529 2.407
H15 -3.048 -0.425 -1.178 -3.012 -0.386 -1.158 0.186 1.192 0.230 0.029
H16 1.160 -1.951 0.606 1.208 -1.840 0.598 0.334 1.846 0.817 0.107
H17 2.675 -1.703 2.879 2.617 -1.770 2.824 -0.206 0.029 -0.861 0.029
H18 2.818 0.826 3.775 2.839 0.685 3.722 -0.546 -1.655 -2.224 0.170

Sum of the work: 5.761 eV. Energy above the relaxed shape: 5.103 eV

**O=S(=O)(O)Cc1ccncc1**

atom x y z x0 y0 z0 Fx Fy Fz work
O1 2.369 -0.244 -2.773 2.335 -0.262 -2.821 -1.661 -0.086 2.605 -0.034
S2 1.797 -0.229 -1.411 1.881 -0.232 -1.479 2.316 0.447 -8.189 0.375
O3 2.375 -1.028 -0.469 2.422 -1.093 -0.481 1.402 -3.350 3.881 0.119
O4 1.993 1.196 -0.952 2.060 1.263 -0.980 -0.840 2.590 -2.381 0.092
C5 0.117 -0.485 -1.565 0.111 -0.403 -1.495 -2.144 3.320 1.282 0.187
C6 -0.533 -0.170 -0.156 -0.502 -0.175 -0.148 1.637 -2.184 -3.493 0.017
C7 -0.553 -1.107 0.825 -0.477 -1.158 0.836 1.174 -4.042 1.362 0.155
C8 -1.130 -0.866 2.057 -1.048 -0.881 2.072 2.193 -1.795 0.945 0.110
N9 -1.548 0.348 2.343 -1.624 0.284 2.382 -1.501 -2.065 3.746 0.196
C10 -1.654 1.193 1.431 -1.640 1.221 1.432 1.715 2.203 -4.412 0.041
C11 -1.047 1.006 0.095 -1.097 1.043 0.165 -3.031 1.275 4.668 0.263
H12 2.110 1.196 -0.052 2.189 1.251 -0.023 0.463 0.296 3.567 0.078
H13 -0.028 -1.462 -1.926 -0.054 -1.417 -1.859 -0.257 -1.178 -0.317 -0.034
H14 -0.260 0.306 -2.310 -0.249 0.304 -2.239 0.576 -1.379 0.975 0.039
H15 0.013 -2.089 0.684 -0.013 -2.116 0.651 -1.097 1.373 0.062 -0.005
H16 -0.995 -1.609 2.929 -1.040 -1.630 2.853 -0.521 1.208 -1.647 0.062
H17 -2.058 2.127 1.727 -2.112 2.159 1.695 -0.353 0.966 -0.215 0.028
H18 -1.190 1.772 -0.538 -1.141 1.842 -0.564 -0.071 2.401 -2.438 0.114

Sum of the work: 1.804 eV. Energy above the relaxed shape: 1.778 eV